Bond lengths and angles, computed (isolated molecules, atoms numbered as in the SMILES, hydrogens last):

**C#CC/C=C\C=N/Cl**

bond: length (Å)
C1#C2: 1.204
C2-C3: 1.464
C3-C4: 1.503
C4=C5: 1.341
C5-C6: 1.452
C6=N7: 1.284
N7-Cl8: 1.736

angle: value (degrees)
C1-C2-C3: 178.5
C2-C3-C4: 111.1
C3-C4-C5: 127.3
C4-C5-C6: 124.3
C5-C6-N7: 129.8
C6-N7-Cl8: 115.2

**C#CC/C=C\C=N\Cl**

bond: length (Å)
C1#C2: 1.204
C2-C3: 1.464
C3-C4: 1.503
C4=C5: 1.340
C5-C6: 1.452
C6=N7: 1.283
N7-Cl8: 1.728

angle: value (degrees)
C1-C2-C3: 178.6
C2-C3-C4: 111.2
C3-C4-C5: 126.9
C4-C5-C6: 125.1
C5-C6-N7: 117.6
C6-N7-Cl8: 112.8

**C#CC/C=C/C=N/OC(C)=O**

bond: length (Å)
C1#C2: 1.205
C2-C3: 1.460
C3-C4: 1.502
C4=C5: 1.337
C5-C6: 1.448
C6=N7: 1.280
N7-O8: 1.409
O8-C9: 1.373
C9-C10: 1.498
C9=O11: 1.196

angle: value (degrees)
C1-C2-C3: 179.1
C2-C3-C4: 114.3
C3-C4-C5: 125.4
C4-C5-C6: 121.3
C5-C6-N7: 119.2
C6-N7-O8: 108.9
N7-O8-C9: 113.9
O8-C9-C10: 117.8
O8-C9-O11: 116.8
C10-C9-O11: 125.5

**C#CC/C=C\C=N/OC(C)=O**

bond: length (Å)
C1#C2: 1.204
C2-C3: 1.464
C3-C4: 1.503
C4=C5: 1.341
C5-C6: 1.452
C6=N7: 1.284
N7-O8: 1.409
O8-C9: 1.375
C9-C10: 1.498
C9=O11: 1.196

angle: value (degrees)
C1-C2-C3: 178.5
C2-C3-C4: 111.2
C3-C4-C5: 127.1
C4-C5-C6: 124.2
C5-C6-N7: 127.4
C6-N7-O8: 110.5
N7-O8-C9: 113.6
O8-C9-C10: 117.9
O8-C9-O11: 116.6
C10-C9-O11: 125.5

**C#CC/C=C/C=N/[N+](=O)[O-]**

bond: length (Å)
C1#C2: 1.204
C2-C3: 1.459
C3-C4: 1.500
C4=C5: 1.338
C5-C6: 1.446
C6=N7: 1.282
N7-N8: 1.452
N8=O9: 1.218
N8-O10: 1.208

angle: value (degrees)
C1-C2-C3: 179.1
C2-C3-C4: 114.4
C3-C4-C5: 125.3
C4-C5-C6: 120.3
C5-C6-N7: 119.5
C6-N7-N8: 111.7
N7-N8-O9: 119.3
N7-N8-O10: 113.8
O9-N8-O10: 126.9

**C#CC/C=C/C=N\[N+](=O)[O-]**

bond: length (Å)
C1#C2: 1.204
C2-C3: 1.459
C3-C4: 1.500
C4=C5: 1.337
C5-C6: 1.451
C6=N7: 1.282
N7-N8: 1.435
N8=O9: 1.212
N8-O10: 1.212

angle: value (degrees)
C1-C2-C3: 178.7
C2-C3-C4: 114.2
C3-C4-C5: 125.2
C4-C5-C6: 120.1
C5-C6-N7: 128.1
C6-N7-N8: 112.7
N7-N8-O9: 116.1
N7-N8-O10: 116.2
O9-N8-O10: 127.6